Computed bonds broken and formed (gas phase, 298.15 K, bond dissociation enthalpies in kcal/mol, machine-learned potential, ±0.4 kcal/mol):

C=CCC(=N)OC + O → C=CCC(=N)OCO + [H][H]; broken C-H in C=CCC(=N)OC 99.1, O-H in O 118.6; formed C-O in C=CCC(=N)OCO 101.8, H-H in [H][H] 104.1; ΔH 217.7 - 205.9 = 11.8 kcal/mol

C=CCC(C)=N + C → CC + C=CCC=N; broken C-C in C=CCC(C)=N 89.6, C-H in C 104.7; formed C-C in CC 90.0, C-H in C=CCC=N 96.2; ΔH 194.3 - 186.2 = 8.1 kcal/mol